Computed bond dissociation enthalpies of CC(=C=O)c1ccco1 (isolated molecules, 298.15 K, from a machine-learned potential, ±2 kJ/mol):

bond: radicals formed; bond dissociation enthalpy (kJ/mol)
C-C: [CH3] + O=C=[C]c1ccco1; 331
C-C: C[C]=C=O + [c]1ccco1; 475
C-H: [CH2]C(=C=O)c1ccco1 + [H]; 385
C-H: CC(=C=O)c1[c]cco1 + [H]; 504
C-H: CC(=C=O)c1c[c]co1 + [H]; 501
C-H: CC(=C=O)c1cc[c]o1 + [H]; 504